Bond dissociation enthalpies of CS(=O)(=O)CC(O)CCl, computed (isolated molecules, 298.15 K, ±0.5 kcal/mol):

| bond | radicals formed | bond dissociation enthalpy (kcal/mol) |
| --- | --- | --- |
| C-S | [CH3] + O=[S](=O)CC(O)CCl | 73.1 |
| C-S | C[S](=O)=O + [CH2]C(O)CCl | 73.4 |
| C-C | [CH2]S(C)(=O)=O + O[CH]CCl | 89.7 |
| C-O | CS(=O)(=O)C[CH]CCl + [OH] | 95.5 |
| C-C | CS(=O)(=O)C[CH]O + [CH2]Cl | 83.1 |
| C-Cl | [CH2]C(O)CS(C)(=O)=O + [Cl] | 85.9 |
| C-H | [CH2]S(=O)(=O)CC(O)CCl + [H] | 105.0 |
| C-H | CS(=O)(=O)[CH]C(O)CCl + [H] | 102.7 |
| C-H | CS(=O)(=O)C[C](O)CCl + [H] | 90.0 |
| O-H | CS(=O)(=O)CC([O])CCl + [H] | 110.7 |
| C-H | CS(=O)(=O)CC(O)[CH]Cl + [H] | 99.6 |